Calculated tautomeric equilibria (gas phase, 298.15 K, ±2 kJ/mol)

tautomer A,tautomer B,ΔH (A to B) (kJ/mol),ΔG (A to B) (kJ/mol)
CN(CC=O)C(O)=CC(=N)O,CN(CC=O)C(=O)CC(N)=O,-94,-95
CN(C=CO)C(O)=CC(N)=O,CN(CC=O)C(=O)CC(N)=O,-65,-66
CN(C=CO)C(=O)C=C(N)O,CN(CC=O)C(=O)CC(N)=O,-45,-52
CN(C=CO)C(=O)CC(N)=O,CN(CC=O)C(=O)CC(N)=O,-17,-19
C#CC1CCC(O)C(=O)C1,C#CC1CCC(=O)C(O)C1,-2,-1
C#CC1CC=C(O)C(O)C1,C#CC1CCC(=O)C(O)C1,-49,-48
C#CC1C=C(O)C(O)CC1,C#CC1CCC(=O)C(O)C1,-52,-51
C#CC1CCC(O)=C(O)C1,C#CC1CCC(=O)C(O)C1,-39,-36